Conformers, computed (gas phase, atoms numbered as in the SMILES, hydrogens last, from a machine-learned potential, ±0.4 kJ/mol):

CC#C[C@@H]1C=CCC[C@H]1c1ccncc1:

conformer: shape; ΔE (kJ/mol)
- 1: C8-C9-C10-C11 -125°; 0.0
- 2: C8-C9-C10-C11 101°; 3.9

N[C@@H]1COC(=O)[C@@H]1B(O)O:

conformer: shape | ΔE (kJ/mol)
- 1: H11-N1-C2-C3 174°; C5-C7-B8-O9 22°; C7-B8-O9-H17 -4°; C7-B8-O10-H18 -178°; hydrogen bond O9-H···O6 1.94 Å | 0.0
- 2: H11-N1-C2-C3 46°; C5-C7-B8-O9 8°; C7-B8-O9-H17 3°; C7-B8-O10-H18 -179°; hydrogen bond O9-H···O6 1.98 Å | 8.6
- 3: H11-N1-C2-C3 -65°; C5-C7-B8-O9 42°; C7-B8-O9-H17 -12°; C7-B8-O10-H18 16°; hydrogen bond O9-H···O6 2.07 Å; hydrogen bond O10-H···N1 2.02 Å | 9.0
- 4: H11-N1-C2-C3 -55°; C5-C7-B8-O9 -40°; C7-B8-O9-H17 -180°; C7-B8-O10-H18 -2° | 29.8
- 5: H11-N1-C2-C3 66°; C5-C7-B8-O9 115°; C7-B8-O9-H17 -178°; C7-B8-O10-H18 177° | 36.3

18
N[C@@H]1COC(=O)[C@@H]1B(O)O conformer 1, 0.0 kJ/mol
N -1.066 1.467 -0.551
C -0.842 0.052 -0.810
C -1.954 -0.770 -0.168
O -1.494 -1.064 1.170
C -0.152 -0.989 1.215
O 0.469 -1.220 2.222
C 0.391 -0.561 -0.127
B 1.712 0.310 -0.018
O 2.503 0.274 1.075
O 2.039 1.095 -1.084
H -0.284 2.007 -0.897
H -1.135 1.644 0.445
H -0.822 -0.095 -1.887
H -2.886 -0.221 -0.081
H -2.118 -1.714 -0.686
H 0.664 -1.492 -0.642
H 2.110 -0.292 1.758
H 2.864 1.566 -0.936

18
N[C@@H]1COC(=O)[C@@H]1B(O)O conformer 2, 8.6 kJ/mol
N 1.391 -0.733 -0.783
C 0.706 -0.676 0.501
C -0.191 -1.881 0.793
O -1.408 -1.613 0.065
C -1.525 -0.282 -0.138
O -2.448 0.188 -0.751
C -0.344 0.436 0.469
B 0.058 1.794 -0.250
O -0.706 2.343 -1.223
O 1.174 2.426 0.197
H 0.752 -1.007 -1.520
H 2.131 -1.422 -0.765
H 1.447 -0.522 1.282
H -0.431 -1.968 1.853
H 0.206 -2.821 0.422
H -0.636 0.673 1.499
H -1.509 1.823 -1.365
H 1.334 3.241 -0.285

18
N[C@@H]1COC(=O)[C@@H]1B(O)O conformer 3, 9.0 kJ/mol
N -1.435 -0.985 -0.506
C -0.017 -0.735 -0.759
C 0.951 -1.715 -0.085
O 1.308 -1.127 1.176
C 1.142 0.214 1.116
O 1.522 0.944 1.991
C 0.431 0.600 -0.158
B -0.629 1.789 0.065
O -0.293 2.828 0.862
O -1.828 1.795 -0.558
H -1.718 -1.869 -0.909
H -1.619 -1.042 0.490
H 0.122 -0.753 -1.838
H 0.505 -2.685 0.118
H 1.862 -1.846 -0.671
H 1.206 1.040 -0.796
H 0.508 2.636 1.365
H -2.018 0.911 -0.903

18
N[C@@H]1COC(=O)[C@@H]1B(O)O conformer 4, 29.8 kJ/mol
N 1.410 1.026 0.649
C 0.302 0.170 1.054
C 0.684 -1.305 0.964
O -0.546 -2.003 0.747
C -1.468 -1.165 0.206
O -2.565 -1.531 -0.095
C -0.877 0.224 0.078
B -0.364 0.481 -1.409
O 0.263 -0.538 -2.048
O -0.550 1.656 -2.073
H 2.240 0.814 1.189
H 1.193 1.997 0.832
H -0.057 0.378 2.067
H 1.130 -1.695 1.875
H 1.347 -1.470 0.115
H -1.641 0.947 0.363
H 0.541 -0.295 -2.934
H -1.043 2.310 -1.580

N[C@@H]1COC(=O)[C@H]1B(O)O:

- 1: H11-N1-C2-C3 -70°; C5-C7-B8-O9 159°; C7-B8-O9-H17 179°; C7-B8-O10-H18 4°; hydrogen bond O10-H···O6 1.97 Å | 0.0
- 2: H11-N1-C2-C3 67°; C5-C7-B8-O9 158°; C7-B8-O9-H17 -180°; C7-B8-O10-H18 3°; hydrogen bond O10-H···O6 1.97 Å | 1.0
- 3: H11-N1-C2-C3 -68°; C5-C7-B8-O9 147°; C7-B8-O9-H17 178°; C7-B8-O10-H18 5°; hydrogen bond O10-H···O6 2.09 Å | 8.7
- 4: H11-N1-C2-C3 -69°; C5-C7-B8-O9 81°; C7-B8-O9-H17 -177°; C7-B8-O10-H18 175° | 39.1

18
N[C@@H]1COC(=O)[C@H]1B(O)O conformer 1, 0.0 kJ/mol
N -1.277 -0.426 -1.622
C -0.592 -0.717 -0.376
C -1.562 -1.081 0.744
O -0.893 -0.701 1.964
C 0.023 0.250 1.696
O 0.688 0.762 2.560
C 0.075 0.520 0.214
B 1.514 0.918 -0.310
O 1.755 0.747 -1.641
O 2.466 1.418 0.506
H -1.673 -1.270 -2.016
H -0.603 -0.082 -2.295
H 0.155 -1.516 -0.467
H -2.481 -0.502 0.645
H -1.791 -2.140 0.820
H -0.597 1.370 0.034
H 2.644 1.019 -1.880
H 2.151 1.431 1.423

18
N[C@@H]1COC(=O)[C@H]1B(O)O conformer 2, 1.0 kJ/mol
N -0.838 0.016 -2.030
C -0.859 0.047 -0.585
C -1.610 1.269 -0.069
O -1.128 1.489 1.270
C 0.071 0.897 1.432
O 0.681 0.961 2.468
C 0.470 0.170 0.172
B 1.297 -1.153 0.442
O 1.305 -2.091 -0.546
O 1.969 -1.360 1.595
H -0.286 0.783 -2.393
H -0.399 -0.839 -2.347
H -1.377 -0.853 -0.248
H -2.686 1.137 -0.017
H -1.380 2.149 -0.673
H 1.119 0.864 -0.379
H 1.827 -2.860 -0.301
H 1.823 -0.625 2.209

18
N[C@@H]1COC(=O)[C@H]1B(O)O conformer 3, 8.7 kJ/mol
N -1.005 -0.748 1.895
C -0.496 -0.795 0.525
C 0.849 -1.520 0.517
O 1.863 -0.519 0.701
C 1.375 0.693 0.389
O 2.069 1.674 0.317
C -0.097 0.606 0.081
B -0.349 1.042 -1.428
O -1.352 0.439 -2.120
O 0.391 2.018 -2.003
H -1.260 -1.676 2.208
H -1.849 -0.190 1.932
H -1.183 -1.263 -0.183
H 1.036 -2.017 -0.434
H 0.942 -2.234 1.331
H -0.592 1.367 0.691
H -1.439 0.801 -3.005
H 1.095 2.323 -1.414

18
N[C@@H]1COC(=O)[C@H]1B(O)O conformer 4, 39.1 kJ/mol
N -0.328 2.108 -0.172
C -0.334 0.728 -0.633
C -1.702 0.331 -1.177
O -1.774 -1.091 -1.009
C -0.931 -1.480 -0.019
O -0.845 -2.619 0.335
C -0.167 -0.273 0.504
B 1.296 -0.692 0.920
O 2.219 -0.790 -0.080
O 1.545 -0.915 2.237
H -0.415 2.741 -0.959
H 0.559 2.324 0.263
H 0.422 0.518 -1.397
H -2.490 0.807 -0.591
H -1.844 0.544 -2.233
H -0.722 0.087 1.376
H 3.088 -1.093 0.188
H 2.424 -1.233 2.445

CC(=O)NCC(=O)Nc1cccc(C(C)(C)C)c1:

- 1: C1-C2-N4-C5 178°; C2-N4-C5-C6 83°; N4-C5-C6-O7 113°; C5-C6-N8-C9 175°; C6-N8-C9-C10 -172°; hydrogen bond N8-H···O3 1.96 Å | 0.0
- 2: C1-C2-N4-C5 179°; C2-N4-C5-C6 83°; N4-C5-C6-O7 112°; C5-C6-N8-C9 176°; C6-N8-C9-C10 5°; hydrogen bond N8-H···O3 1.95 Å | 1.2
- 3: C1-C2-N4-C5 177°; C2-N4-C5-C6 83°; N4-C5-C6-O7 112°; C5-C6-N8-C9 176°; C6-N8-C9-C10 7°; hydrogen bond N8-H···O3 1.96 Å | 1.2
- 4: C1-C2-N4-C5 180°; C2-N4-C5-C6 -180°; N4-C5-C6-O7 0°; C5-C6-N8-C9 180°; C6-N8-C9-C10 -180° | 8.5

COc1nnoc1N(CN(C)C)[C@@H]1CCCC[C@@H]1NC(C)=O:

- 1: C1-O2-C3-N4 36°; O6-C7-N8-C9 68°; C7-N8-C9-N10 101°; N8-C9-N10-C11 -67°; C7-N8-C13-C14 157°; N8 on C13 equatorial; N19 on C18 axial | 0.0
- 2: C1-O2-C3-N4 -64°; O6-C7-N8-C9 174°; C7-N8-C9-N10 -151°; N8-C9-N10-C11 69°; C7-N8-C13-C14 58°; N8 on C13 equatorial; N19 on C18 axial | 1.8
- 3: C1-O2-C3-N4 69°; O6-C7-N8-C9 -179°; C7-N8-C9-N10 -157°; N8-C9-N10-C11 53°; C7-N8-C13-C14 56°; N8 on C13 equatorial; N19 on C18 axial | 5.8
- 4: C1-O2-C3-N4 -7°; O6-C7-N8-C9 -75°; C7-N8-C9-N10 130°; N8-C9-N10-C11 -73°; C7-N8-C13-C14 -51°; N8 on C13 equatorial; N19 on C18 axial | 9.7

COc1nnoc1N(CN(C)C)[C@@H]1CCCC[C@H]1NC(C)=O:

- 1: C1-O2-C3-N4 10°; O6-C7-N8-C9 -172°; C7-N8-C9-N10 92°; N8-C9-N10-C11 -63°; C7-N8-C13-C14 -152°; N8 on C13 equatorial; N19 on C18 equatorial | 0.0
- 2: C1-O2-C3-N4 49°; O6-C7-N8-C9 1°; C7-N8-C9-N10 100°; N8-C9-N10-C11 164°; C7-N8-C13-C14 59°; N8 on C13 equatorial; N19 on C18 equatorial | 4.8
- 3: C1-O2-C3-N4 -28°; O6-C7-N8-C9 -176°; C7-N8-C9-N10 -109°; N8-C9-N10-C11 71°; C7-N8-C13-C14 68° | 16.8
- 4: C1-O2-C3-N4 -52°; O6-C7-N8-C9 -173°; C7-N8-C9-N10 -107°; N8-C9-N10-C11 -166°; C7-N8-C13-C14 -151° | 18.7
- 5: C1-O2-C3-N4 65°; O6-C7-N8-C9 -168°; C7-N8-C9-N10 -119°; N8-C9-N10-C11 71°; C7-N8-C13-C14 63°; N8 on C13 equatorial; N19 on C18 equatorial | 21.4